Electron affinities of radicals, calculated (gas phase, 298.15 K, ±0.5 kcal/mol)

radical,anion,electron affinity (kcal/mol)
[O]N=CC1CC1B(O)O,[O-]N=CC1CC1B(O)O,47.0
[O]B(O)C1CC1C=NO,[O-]B(O)C1CC1C=NO,73.9